# Reaction enthalpies from bond strengths, computed (gas phase, 298.15 K, bond dissociation enthalpies in kcal/mol, machine-learned potential, ±0.5 kcal/mol)

NCC=NCBr + OO → NCC=NO + OCBr; broken N-C in NCC=NCBr 74.2, O-O in OO 50.1; formed N-O in NCC=NO 61.3, C-O in OCBr 95.0; ΔH 124.3 - 156.3 = -32.0 kcal/mol